# Reaction thermochemistry, calculated (isolated molecules, 298.15 K, from a machine-learned potential, ±4 kJ/mol)

reaction: type, reaction enthalpy (kJ/mol)
CC(=O)OC1CCC(=O)C(C(C)C)C1 + CN → CN=C1CCC(OC(C)=O)CC1C(C)C + O: imine formation with methylamine, 2.1
CC(=O)OC1CCC(=O)C(C(C)C)C1 + CO → COC1(O)CCC(OC(C)=O)CC1C(C)C: addition of methanol to the carbonyl group, -31.6
CC(=O)OC1CCC(=O)C(C(C)C)C1 + ClCl → CC(=O)OC1CCC(=O)C(Cl)(C(C)C)C1 + Cl: chlorination of a saturated carbon, -122.8
CC(=O)OC1CCC(=O)C(C(C)C)C1 + O → CC(=O)O + CC(C)C1CC(O)CCC1=O: hydrolysis of the C(=O)-O bond, 17.2